Heats of reaction, calculated (isolated molecules, 298.15 K, ±2 to 4 kJ/mol)

{"reaction": "CSc1cnc(N(C)C)nc1 + ClCl (chlorine) → CN(C)c1ncc(SCCl)cn1 + Cl (hydrogen chloride)", "heat_of_reaction_kj_per_mol": -115.3}
{"reaction": "CSc1cnc(N(C)C)nc1 + ClCl (chlorine) → CSc1cnc(N(C)CCl)nc1 + Cl (hydrogen chloride)", "heat_of_reaction_kj_per_mol": -133.3}
{"reaction": "C=C(OC)C1(NC)CC1 + O (water) → CNC1(C(CO)OC)CC1", "heat_of_reaction_kj_per_mol": -10.4}
{"reaction": "C=C(OC)C1(NC)CC1 + [H][H] (hydrogen) → C=C(OC)C(CC)NC", "heat_of_reaction_kj_per_mol": -144.5}
{"reaction": "COC(N)C(=O)OCC(C)C + O (water) → CC(C)CO + COC(N)C(=O)O", "heat_of_reaction_kj_per_mol": 23.1}
{"reaction": "COC(N)C(=O)OCC(C)C + ClCl (chlorine) → COC(N)C(=O)OCC(C)(C)Cl + Cl (hydrogen chloride)", "heat_of_reaction_kj_per_mol": -135.1}
{"reaction": "C=Cc1ccc2cc(Cc3ccccc3)oc2c1 + O (water) → OCCc1ccc2cc(Cc3ccccc3)oc2c1", "heat_of_reaction_kj_per_mol": -31.3}
{"reaction": "C=Cc1ccc2cc(Cc3ccccc3)oc2c1 + ClCl (chlorine) → C=Cc1ccc2cc(C(Cl)c3ccccc3)oc2c1 + Cl (hydrogen chloride)", "heat_of_reaction_kj_per_mol": -110.4}
{"reaction": "COc1ccc(C2CC=CC(=O)C2)cc1 + [H][H] (hydrogen) → COc1ccc(C2CC=CC(O)C2)cc1", "heat_of_reaction_kj_per_mol": -45.6}
{"reaction": "COc1ccc(C2CC=CC(=O)C2)cc1 + C#N (hydrogen cyanide) → COc1ccc(C2CC=CC(O)(C#N)C2)cc1", "heat_of_reaction_kj_per_mol": -30.9}
{"reaction": "COC(=O)COCOCC(F)(F)F + C (methane) → CCOCOCC(F)(F)F + COC=O (methyl formate)", "heat_of_reaction_kj_per_mol": 27.6}
{"reaction": "COC(=O)COCOCC(F)(F)F + ClCl (chlorine) → COC(=O)COCOC(Cl)C(F)(F)F + Cl (hydrogen chloride)", "heat_of_reaction_kj_per_mol": -105.8}
{"reaction": "O=C(Nc1ccccc1)C1CCOCO1 + ClCl (chlorine) → O=C(Nc1ccccc1)C1(Cl)CCOCO1 + Cl (hydrogen chloride)", "heat_of_reaction_kj_per_mol": -129.4}
{"reaction": "O=C(Nc1ccccc1)C1CCOCO1 + O[N+](=O)[O-] (nitric acid) → O=C(Nc1ccccc1[N+](=O)[O-])C1CCOCO1 + O (water)", "heat_of_reaction_kj_per_mol": -122.2}
{"reaction": "ON1CCOC(c2ccccc2)C1 + ClCl (chlorine) → ON1CCOC(c2cccc(Cl)c2)C1 + Cl (hydrogen chloride)", "heat_of_reaction_kj_per_mol": -119.4}
{"reaction": "ON1CCOC(c2ccccc2)C1 + ClCl (chlorine) → ON1CCOC(c2ccccc2)C1Cl + Cl (hydrogen chloride)", "heat_of_reaction_kj_per_mol": -127.1}
{"reaction": "CNC1Cc2snnc21 + ClCl (chlorine) → ClCNC1Cc2snnc21 + Cl (hydrogen chloride)", "heat_of_reaction_kj_per_mol": -137.0}
{"reaction": "CNC1Cc2snnc21 + ClCl (chlorine) → CNC1(Cl)Cc2snnc21 + Cl (hydrogen chloride)", "heat_of_reaction_kj_per_mol": -139.6}
{"reaction": "CC(=O)Nc1ncc(Cl)cn1 + O[N+](=O)[O-] (nitric acid) → CC(=O)Nc1ncc(Cl)c([N+](=O)[O-])n1 + O (water)", "heat_of_reaction_kj_per_mol": -91.5}
{"reaction": "CC(=O)Nc1ncc(Cl)cn1 + ClCl (chlorine) → O=C(CCl)Nc1ncc(Cl)cn1 + Cl (hydrogen chloride)", "heat_of_reaction_kj_per_mol": -98.8}
{"reaction": "CCOc1ccccc1Sc1cc(C=NO)nnn1 + ClCl (chlorine) → ON=Cc1cc(Sc2ccccc2OCCCl)nnn1 + Cl (hydrogen chloride)", "heat_of_reaction_kj_per_mol": -105.5}
{"reaction": "CCOc1ccccc1Sc1cc(C=NO)nnn1 + [H][H] (hydrogen) → CCOc1ccccc1Sc1cc(CNO)nnn1", "heat_of_reaction_kj_per_mol": -54.5}
{"reaction": "N#CCCC(=O)CO → N#CCCC(=O)C=O + [H][H] (hydrogen)", "heat_of_reaction_kj_per_mol": 100.3}
{"reaction": "N#CCCC(=O)CO + C (methane) → CC#N (acetonitrile) + CCC(=O)CO", "heat_of_reaction_kj_per_mol": 2.5}